# Heats of reaction, computed (gas phase, 298.15 K, ±3 kJ/mol)

reaction: type | heat of reaction (kJ/mol)
- COC(N)C(=O)NCN + methane, C = COC(C)N + NCNC=O: exchange of groups with methane | 33
- COC(N)C(=O)NCN + chlorine, ClCl = COC(N)(Cl)C(=O)NCN + hydrogen chloride, Cl: chlorination of a saturated carbon | -137
- COC(N)C(=O)NCN + chlorine, ClCl = COC(N)C(=O)NC(N)Cl + hydrogen chloride, Cl: chlorination of a saturated carbon | -130
- COC(N)C(=O)NCN + water, O = COC(N)C(=O)O + NCN: hydrolysis of the C(=O)-N bond | 42
- O=Cc1ncncn1 + methane, C = formaldehyde, C=O + Cc1ncncn1: exchange of groups with methane | 11
- O=Cc1ncncn1 + methylamine, CN = CN=Cc1ncncn1 + water, O: imine formation with methylamine | -34
- O=Cc1ncncn1 + methanol, CO = COC(O)c1ncncn1: addition of methanol to the carbonyl group | -67
- O=Cc1ncncn1 + water, O = OC(O)c1ncncn1: hydration of the carbonyl group | -45
- O=Cc1ncncn1 + hydrogen peroxide, OO = O=C(O)c1ncncn1 + water, O: oxidation of the C(=O)-H group with hydrogen peroxide | -361
- O=Cc1ncncn1 + nitric acid, O[N+](=O)[O-] = O=Cc1ncnc([N+](=O)[O-])n1 + water, O: nitration of the aromatic ring with nitric acid | -88
- O=Cc1ncncn1 + hydrogen cyanide, C#N = N#CC(O)c1ncncn1: addition of hydrogen cyanide to the carbonyl group | -68
- O=Cc1ncncn1 + hydrogen, [H][H] = OCc1ncncn1: hydrogenation of the C=O bond | -102
- CPC1CO1 + water, O = CPC(O)CO: opening of the epoxide with water | -92
- CPC1CO1 + chlorine, ClCl = ClCPC1CO1 + hydrogen chloride, Cl: chlorination of a saturated carbon | -108
- CPC1CO1 + chlorine, ClCl = CPC1OC1Cl + hydrogen chloride, Cl: chlorination of a saturated carbon | -128
- CS(=O)(=O)C=CCOO + hydrogen bromide, Br = CS(=O)(=O)CC(Br)COO: addition of hydrogen bromide to the C=C bond | -86
- CS(=O)(=O)C=CCOO + methane, C = CC=CS(C)(=O)=O + methyl hydroperoxide, COO: exchange of groups with methane | 15
- CS(=O)(=O)C=CCOO + water, O = CS(=O)(=O)C(O)CCOO: addition of water to the C=C bond | -67
- CS(=O)(=O)C=CCOO + methane, C = C=CS(C)(=O)=O + CCOO: exchange of groups with methane | 19
- CS(=O)(=O)C=CCOO + hydrogen chloride, Cl = CS(=O)(=O)CC(Cl)COO: addition of hydrogen chloride to the C=C bond | -77
- CS(=O)(=O)C=CCOO + chlorine, ClCl = CS(=O)(=O)C=CC(Cl)OO + hydrogen chloride, Cl: chlorination of a saturated carbon | -128
- CS(=O)(=O)C=CCOO = CS(=O)(=O)C=CC=O + water, O: loss of water from the hydroperoxide | -240
- CS(=O)(=O)C=CCOO + hydrogen chloride, Cl = CS(=O)(=O)C(Cl)CCOO: addition of hydrogen chloride to the C=C bond | -69
- N#CC1OCOO1 + chlorine, ClCl = N#CC1(Cl)OCOO1 + hydrogen chloride, Cl: chlorination of a saturated carbon | -108
- N#CC1OCOO1 + chlorine, ClCl = N#CC1OOC(Cl)O1 + hydrogen chloride, Cl: chlorination of a saturated carbon | -128
- N#CC1OCOO1 + methane, C = hydrogen cyanide, C#N + CC1OCOO1: exchange of groups with methane | -12
- N#CC1OCOO1 + water, O = NC(=O)C1OCOO1: addition of water to the C≡N bond | -97
- CC(CBr)C(F)(F)F + ammonia, N = CC(CN)C(F)(F)F + hydrogen bromide, Br: exchange of bromine for amino | 19
- CC(CBr)C(F)(F)F + methane, C = CC(F)(F)F + CCCBr: exchange of groups with methane | 5
- CC(CBr)C(F)(F)F + hydrogen chloride, Cl = CC(CCl)C(F)(F)F + hydrogen bromide, Br: exchange of bromine for chlorine | 9
- CC(CBr)C(F)(F)F + chlorine, ClCl = FC(F)(F)C(CCl)CBr + hydrogen chloride, Cl: chlorination of a saturated carbon | -105
- CC(CBr)C(F)(F)F + chlorine, ClCl = CC(Cl)(CBr)C(F)(F)F + hydrogen chloride, Cl: chlorination of a saturated carbon | -107
- CC(CBr)C(F)(F)F = C=C(C)C(F)(F)F + hydrogen bromide, Br: loss of hydrogen bromide | 69
- COc1cnc(N)nn1 + nitric acid, O[N+](=O)[O-] = COc1nnc(N)nc1[N+](=O)[O-] + water, O: nitration of the aromatic ring with nitric acid | -92
- COc1cnc(N)nn1 + chlorine, ClCl = Nc1ncc(OCCl)nn1 + hydrogen chloride, Cl: chlorination of a saturated carbon | -120
- COc1cnc(N)nn1 + chlorine, ClCl = COc1nnc(N)nc1Cl + hydrogen chloride, Cl: chlorination of the aromatic ring | -124